## Conformers of CC(=O)C[C@H]1N[C@H]1c1ccc(Cl)cc1 (calculated, gas phase, atoms numbered as in the SMILES, hydrogens last, machine-learned potential, ±0.4 kJ/mol)

conformer	shape	energy above the lowest (kJ/mol)
1	C1-C2-C4-C5 171°; C2-C4-C5-N6 -151°; N6-C7-C8-C9 -17°	0.0
2	C1-C2-C4-C5 -166°; C2-C4-C5-N6 86°; N6-C7-C8-C9 -7°	3.3
3	C1-C2-C4-C5 171°; C2-C4-C5-N6 -157°; N6-C7-C8-C9 153°	11.6
4	C1-C2-C4-C5 -178°; C2-C4-C5-N6 -160°; N6-C7-C8-C9 -29°	11.8
5	C1-C2-C4-C5 -174°; C2-C4-C5-N6 -161°; N6-C7-C8-C9 -29°	11.9